Relaxed molecules: calculated positions (bohr); atoms in no particular order

| atom | x (bohr) | y (bohr) | z (bohr) |
| --- | --- | --- | --- |
| H1 | -0.902 | -6.496 | 1.966 |
| H2 | 3.077 | -0.887 | 4.779 |
| C3 | 1.650 | 5.800 | -0.258 |
| O4 | -6.850 | -3.519 | -1.333 |
| C5 | -0.530 | 4.328 | -0.191 |
| H6 | -2.063 | -5.040 | 4.776 |
| H7 | -1.481 | -3.153 | -2.213 |
| C8 | -4.895 | -3.623 | -0.205 |
| O9 | 2.712 | -4.067 | -0.148 |
| C10 | -2.004 | -4.933 | 2.728 |
| H11 | 4.952 | 2.479 | -4.614 |
| C12 | -0.763 | 2.186 | -1.707 |
| C13 | -1.000 | -2.408 | 1.727 |
| C14 | 3.419 | 3.007 | -3.373 |
| H15 | 5.450 | -1.077 | 2.387 |
| H16 | 5.333 | 6.270 | -1.895 |
| C17 | 1.847 | -2.525 | 1.306 |
| C18 | 3.634 | 5.138 | -1.844 |
| C19 | -2.497 | -2.137 | -0.727 |
| H20 | -1.484 | -0.876 | 3.022 |
| H21 | 2.987 | 1.215 | 2.208 |
| H22 | -4.056 | 0.479 | -3.378 |
| C23 | -3.091 | 0.559 | -1.559 |
| H24 | -2.070 | 4.847 | 1.052 |
| H25 | 1.794 | 7.456 | 0.930 |
| C26 | 1.236 | 1.550 | -3.308 |
| H27 | 1.099 | -0.111 | -4.496 |
| O28 | -4.552 | -5.139 | 1.828 |
| C29 | 3.468 | -0.713 | 2.763 |
| H30 | -4.422 | 1.393 | -0.222 |

SMILES: CC(=O)[C@@H]1COC(=O)[C@H]1Cc1ccccc1


| atom | x (bohr) | y (bohr) | z (bohr) |
| --- | --- | --- | --- |
| H1 | 0.910 | 0.482 | -2.687 |
| O2 | 1.795 | 5.737 | -2.888 |
| H3 | 4.132 | 4.021 | 3.074 |
| H4 | 3.641 | 7.172 | 1.949 |
| S5 | 2.684 | -1.054 | 1.164 |
| C6 | -4.639 | -2.048 | -0.351 |
| H7 | -0.704 | -2.938 | 3.311 |
| C8 | 4.101 | 5.240 | 1.424 |
| C9 | 2.429 | 1.100 | -1.435 |
| H10 | -5.541 | -3.078 | 1.210 |
| O11 | -0.663 | 4.238 | 0.816 |
| H12 | 0.607 | -5.489 | -1.071 |
| H13 | 4.210 | 1.145 | -2.463 |
| C14 | -0.662 | -1.609 | 1.716 |
| H15 | -5.529 | -2.638 | -2.111 |
| N16 | -1.937 | -2.532 | -0.506 |
| C17 | -1.424 | -5.188 | -0.957 |
| H18 | 5.883 | 5.183 | 0.405 |
| H19 | -4.963 | -0.034 | -0.094 |
| H20 | -2.273 | -5.758 | -2.741 |
| H21 | -2.192 | -6.396 | 0.553 |
| S22 | 1.644 | 4.274 | -0.614 |
| H23 | -1.508 | 0.169 | 2.298 |

SMILES: CN(C)CSCS(C)(=O)=O


| atom | x (bohr) | y (bohr) | z (bohr) |
| --- | --- | --- | --- |
| H1 | 1.816 | 0.608 | -2.997 |
| H2 | 0.622 | -1.828 | -4.927 |
| H3 | -4.253 | -2.773 | -2.100 |
| H4 | -1.419 | 0.640 | -3.919 |
| N5 | 3.481 | -1.150 | 2.396 |
| C6 | 0.174 | -0.578 | -3.358 |
| H7 | 0.037 | 5.972 | 3.688 |
| H8 | -1.603 | -1.673 | 2.574 |
| O9 | 2.910 | -2.815 | 3.891 |
| N10 | 2.118 | 3.007 | 2.248 |
| H11 | -2.845 | -4.950 | 0.039 |
| O12 | 5.496 | -0.911 | 1.325 |
| C13 | -2.502 | -3.788 | -1.622 |
| H14 | -2.020 | -5.022 | -3.193 |
| C15 | 0.379 | 5.085 | 1.864 |
| N16 | -0.407 | -2.084 | -1.136 |
| C17 | 1.458 | 0.767 | 1.876 |
| H18 | -1.427 | 4.570 | 1.019 |
| C19 | -0.939 | -0.489 | 1.026 |
| H20 | -2.389 | 0.940 | 0.633 |
| H21 | 1.316 | 6.474 | 0.674 |

SMILES: C/N=C(\CN(C)C)[N+](=O)[O-]


| atom | x (bohr) | y (bohr) | z (bohr) |
| --- | --- | --- | --- |
| H1 | -1.075 | -4.889 | -2.290 |
| H2 | 2.359 | -0.237 | 6.136 |
| H3 | -4.433 | 2.630 | -2.960 |
| N4 | -1.279 | -3.324 | -1.218 |
| H5 | 2.983 | 0.951 | -3.606 |
| N6 | 0.085 | -1.198 | 3.119 |
| H7 | 0.762 | -0.875 | -5.297 |
| C8 | -0.768 | 2.293 | -3.301 |
| C9 | 1.096 | 0.134 | -3.530 |
| O10 | 3.082 | 1.258 | 1.346 |
| H11 | -2.755 | -2.332 | -1.922 |
| H12 | 1.024 | 3.355 | 4.405 |
| H13 | -0.446 | 3.313 | -1.539 |
| O14 | -0.225 | 2.586 | 5.487 |
| C15 | 1.489 | -0.417 | 1.152 |
| O16 | -3.280 | 1.295 | -3.363 |
| H17 | 2.618 | -3.042 | -1.565 |
| C18 | 1.004 | -1.771 | -1.351 |
| H19 | -0.491 | 3.605 | -4.870 |
| H20 | -1.298 | -2.449 | 2.732 |
| H21 | -0.852 | -0.900 | 6.886 |
| C22 | 0.401 | 0.009 | 5.541 |

SMILES: N[C@@H](CCO)C(=O)NCO


| atom | x (bohr) | y (bohr) | z (bohr) |
| --- | --- | --- | --- |
| H1 | -0.769 | -3.464 | -5.262 |
| C2 | 1.836 | -3.678 | 10.836 |
| C3 | -0.457 | 2.800 | -3.973 |
| C4 | 1.953 | -1.908 | 8.636 |
| H5 | -0.413 | 5.745 | -6.789 |
| H6 | -0.492 | 2.419 | 1.288 |
| H7 | -2.190 | 1.711 | 6.075 |
| C8 | -0.735 | -0.536 | -8.050 |
| H9 | -0.555 | -2.940 | -0.864 |
| H10 | -0.845 | -1.782 | -9.660 |
| H11 | 1.155 | 1.928 | 5.856 |
| O12 | -0.331 | -0.830 | 8.209 |
| C13 | -0.562 | 0.193 | -3.526 |
| O14 | -0.826 | 1.523 | -12.730 |
| H15 | 0.668 | -5.289 | 10.319 |
| O16 | -0.522 | -3.307 | 3.771 |
| O17 | 3.784 | -1.452 | 7.373 |
| H18 | 3.728 | -4.308 | 11.306 |
| C19 | -0.636 | 2.053 | -8.412 |
| H20 | -0.337 | 4.106 | -2.410 |
| C21 | -0.441 | 0.628 | 5.978 |
| C22 | -0.485 | -1.025 | 3.636 |
| O23 | -0.571 | 5.340 | -11.267 |
| C24 | -0.694 | -1.450 | -5.592 |
| N25 | -0.680 | 3.047 | -11.002 |
| C26 | -0.540 | -0.893 | -0.986 |
| C27 | -0.510 | 0.374 | 1.207 |
| H28 | 0.961 | -2.752 | 12.447 |
| C29 | -0.492 | 3.743 | -6.411 |

SMILES: CC(=O)OCC(=O)/C=C/c1ccc([N+](=O)[O-])cc1


| atom | x (bohr) | y (bohr) | z (bohr) |
| --- | --- | --- | --- |
| H1 | 4.511 | -3.598 | 3.221 |
| H2 | 0.115 | 2.686 | -2.827 |
| C3 | 0.548 | 3.932 | -1.246 |
| C4 | 1.764 | -1.339 | 1.235 |
| H5 | 2.542 | -5.314 | 1.121 |
| H6 | -4.019 | -3.117 | -5.126 |
| C7 | 4.885 | 4.834 | 0.211 |
| C8 | 3.325 | 0.665 | 1.135 |
| H9 | -7.665 | -1.913 | -2.453 |
| C10 | -2.911 | -0.796 | 1.695 |
| C11 | -5.765 | -1.787 | -1.713 |
| C12 | -1.274 | -2.301 | -2.262 |
| C13 | 2.601 | -3.757 | 2.473 |
| H14 | -1.053 | 3.827 | 0.042 |
| H15 | 5.170 | 0.407 | 1.996 |
| H16 | 1.321 | -4.259 | 4.011 |
| H17 | 6.637 | 4.324 | 1.130 |
| C18 | -0.844 | -1.436 | 0.192 |
| C19 | 2.964 | 3.182 | 0.038 |
| H20 | 0.323 | -2.819 | -3.432 |
| H21 | 4.736 | 6.718 | -0.565 |
| H22 | -6.941 | -0.436 | 1.928 |
| C23 | -3.715 | -2.465 | -3.214 |
| C24 | -5.358 | -0.959 | 0.747 |
| H25 | -2.594 | -0.142 | 3.607 |
| H26 | 0.699 | 5.859 | -1.949 |

SMILES: C=C(C)/C=C(/C)c1ccccc1


| atom | x (bohr) | y (bohr) | z (bohr) |
| --- | --- | --- | --- |
| H1 | -2.040 | -2.037 | -6.931 |
| C2 | -2.633 | 2.242 | 4.658 |
| C3 | 0.564 | -5.159 | -7.972 |
| C4 | -0.579 | 5.151 | 7.979 |
| H5 | -1.502 | 3.988 | 9.382 |
| H6 | -3.125 | -5.159 | -5.958 |
| C7 | -1.560 | -3.973 | -6.509 |
| H8 | 1.014 | -5.968 | -3.919 |
| H9 | -0.453 | 7.129 | 8.448 |
| C10 | 0.965 | -4.425 | -5.263 |
| H11 | 1.232 | 2.287 | 1.285 |
| H12 | 0.428 | -7.141 | -8.432 |
| C13 | 1.554 | 3.983 | 6.513 |
| C14 | 2.268 | -0.648 | -2.726 |
| C15 | -0.972 | 4.427 | 5.266 |
| H16 | 2.045 | 2.048 | 6.926 |
| H17 | 4.278 | -1.973 | -5.862 |
| H18 | 3.611 | 0.869 | -2.422 |
| H19 | -1.028 | 5.973 | 3.926 |
| C20 | -2.249 | 0.647 | 2.716 |
| H21 | -3.584 | -0.875 | 2.411 |
| C22 | -0.150 | 0.807 | 0.975 |
| C23 | 0.166 | -0.795 | -0.984 |
| H24 | 1.488 | -4.007 | -9.381 |
| H25 | -1.219 | -2.275 | -1.291 |
| H26 | 3.113 | 5.183 | 5.973 |
| C27 | 2.639 | -2.250 | -4.664 |
| H28 | -4.268 | 1.949 | 5.856 |

SMILES: C(=C/C1CC1)/C=C/C=C\C1CC1